## Enthalpies of isomers (calculated, gas phase, 298.15 K, ±0.2 kcal/mol)

### C13H13N

isomer                    relative enthalpy (kcal/mol)
CC/C=C/C=C/c1ccc(C#N)cc1  0.0
CC/C=C\C=C\c1ccc(C#N)cc1  1.3
CC/C=C/C=C\c1ccc(C#N)cc1  2.5
CC/C=C\C=C/c1ccc(C#N)cc1  4.0

### C7H15NO2

isomer                      relative enthalpy (kcal/mol)
CN(C)[C@@H]1C[C@@H](CO)CO1  0.0
CN(C)[C@@H]1C[C@H](CO)CO1   1.3

### C3H5N5O2

isomer           relative enthalpy (kcal/mol)
O/N=C\NCc1nnon1  0.0
O/N=C/NCc1nnon1  1.8

### C6H11FN2O3S

isomer                                         relative enthalpy (kcal/mol)
NS(=O)(=O)[C@@H]1CO[C@H]2N[C@@H](F)C[C@H]21    0.0
NS(=O)(=O)[C@@H]1CO[C@@H]2N[C@H](F)C[C@H]12    2.1
NS(=O)(=O)[C@@H]1CO[C@@H]2N[C@H](F)C[C@@H]12   18.7
NS(=O)(=O)[C@@H]1CO[C@@H]2N[C@@H](F)C[C@@H]12  18.8